# Deprotonation enthalpies of c1cc(Cc2nccc3c2CCN3)cnn1, calculated (isolated molecules, 298.15 K, ±0.03 eV)

| ion formed | atom | deprotonation enthalpy (eV) |
| --- | --- | --- |
| c1cc(Cc2nccc3c2CC[N-]3)cnn1 | N | 15.117 |